**Binding of pairs of molecules (calculated, gas phase, best geometry found, against the relaxed molecules far apart, ±0.4 kJ/mol)**

pair                  interaction energy (kJ/mol)  closest contact
CBr with Clc1ccccc1   -13.8                        H···C 2.82 Å
C#CC(=N)CCl with CNC  -23.5                        H···H 2.26 Å